## Bond lengths and angles of C#CC=C=C[Si](C)(C)C (computed, isolated molecules, atoms numbered as in the SMILES, hydrogens last)

bond,length (Å)
C1#C2,1.207
C2-C3,1.426
C3=C4,1.318
C4=C5,1.303
C5-Si6,1.875
Si6-C7,1.861
Si6-C8,1.866
Si6-C9,1.865

angle,value (degrees)
C1-C2-C3,178.5
C2-C3-C4,122.7
C3-C4-C5,176.5
C4-C5-Si6,121.1
C5-Si6-C7,108.4
C5-Si6-C8,108.6
C5-Si6-C9,108.2
C7-Si6-C8,110.9
C7-Si6-C9,110.9
C8-Si6-C9,109.8